Bond lengths and angles, calculated (gas phase, atoms numbered as in the SMILES, hydrogens last)

C#CC=C:

bond	length (Å)
C1#C2	1.207
C2-C3	1.426
C3=C4	1.337
C1-H5	1.061
C3-H6	1.082
C4-H7	1.079
C4-H8	1.080

angle	value (degrees)
C1-C2-C3	178.6
C2-C3-C4	123.4

C#C/C=C/C#N:

bond	length (Å)
C1#C2	1.207
C2-C3	1.420
C3=C4	1.344
C4-C5	1.427
C5#N6	1.159
C1-H7	1.062
C3-H8	1.082
C4-H9	1.080

angle	value (degrees)
C1-C2-C3	179.0
C2-C3-C4	122.5
C3-C4-C5	121.5
C4-C5-N6	178.9

C#C/C=C\C#N:

bond	length (Å)
C1#C2	1.207
C2-C3	1.419
C3=C4	1.345
C4-C5	1.427
C5#N6	1.159
C1-H7	1.062
C3-H8	1.081
C4-H9	1.079

angle	value (degrees)
C1-C2-C3	179.3
C2-C3-C4	123.9
C3-C4-C5	122.6
C4-C5-N6	178.6

C#C/C=C\C(=C)C:

bond	length (Å)
C1#C2	1.209
C2-C3	1.423
C3=C4	1.348
C4-C5	1.459
C5=C6	1.343
C5-C7	1.500
C1-H8	1.061
C3-H9	1.083
C4-H10	1.084
C6-H11	1.081
C6-H12	1.081
C7-H13	1.088
C7-H14	1.089
C7-H15	1.089

angle	value (degrees)
C1-C2-C3	175.1
C2-C3-C4	128.1
C3-C4-C5	129.6
C4-C5-C6	118.0
C4-C5-C7	120.9
C6-C5-C7	121.2

C#C/C=C/C(C)(C)C:

bond	length (Å)
C1#C2	1.208
C2-C3	1.427
C3=C4	1.340
C4-C5	1.503
C5-C6	1.532
C5-C7	1.523
C5-C8	1.532
C1-H9	1.061
C3-H10	1.082
C4-H11	1.086
C6-H12	1.091
C6-H13	1.090
C6-H14	1.091
C7-H15	1.090
C7-H16	1.090
C7-H17	1.090
C8-H18	1.091
C8-H19	1.091
C8-H20	1.090

angle	value (degrees)
C1-C2-C3	178.7
C2-C3-C4	122.8
C3-C4-C5	126.5
C4-C5-C6	108.1
C4-C5-C7	112.6
C4-C5-C8	108.2
C6-C5-C7	109.4
C6-C5-C8	109.0
C7-C5-C8	109.5

C#C/C=C\C(C)(C)C:

bond	length (Å)
C1#C2	1.208
C2-C3	1.426
C3=C4	1.343
C4-C5	1.513
C5-C6	1.531
C5-C7	1.528
C5-C8	1.531
C1-H9	1.061
C3-H10	1.082
C4-H11	1.085
C6-H12	1.091
C6-H13	1.088
C6-H14	1.090
C7-H15	1.091
C7-H16	1.090
C7-H17	1.091
C8-H18	1.091
C8-H19	1.090
C8-H20	1.088

angle	value (degrees)
C1-C2-C3	176.9
C2-C3-C4	126.3
C3-C4-C5	128.1
C4-C5-C6	110.4
C4-C5-C7	108.4
C4-C5-C8	110.4
C6-C5-C7	108.9
C6-C5-C8	109.8
C7-C5-C8	108.9